Distorted molecules: calculated positions (Å) and forces (kJ/mol/Å, ±0.9); atoms in the order of the SMILES, hydrogens last

## N#Cc1ccc(C[C@@H](C#N)C2CC2)cc1

Energy above the relaxed shape: 22.9 kJ/mol

27
positions, forces
N 0.987 5.632 -0.730 0.3 0.4 0.2
C 0.897 4.532 -0.377 -0.6 -2.1 0.1
C 0.787 3.168 0.054 -1.2 3.5 1.4
C -0.092 2.830 1.084 0.0 -0.5 3.5
C -0.190 1.510 1.499 -1.4 0.9 0.8
C 0.577 0.513 0.894 -19.1 -13.7 -13.9
C 0.439 -0.925 1.310 -18.6 -68.7 12.4
C -0.744 -1.729 0.655 -23.5 530.6 -164.9
C -2.022 -1.084 1.088 41.7 -76.8 3.3
N -3.012 -0.617 1.461 0.8 12.1 -4.4
C -0.662 -1.613 -0.879 -2.3 -71.6 60.6
C 0.237 -2.603 -1.558 1.6 -1.2 -9.4
C -1.258 -2.738 -1.667 -0.6 -0.3 -12.6
C 1.455 0.867 -0.132 -1.0 -2.5 1.0
C 1.566 2.183 -0.553 2.7 -1.4 -1.7
H -0.690 3.598 1.553 0.9 -0.6 -1.2
H -0.877 1.252 2.294 0.5 0.1 -1.6
H 1.343 -1.471 1.043 7.9 3.5 3.9
H 0.316 -0.992 2.392 7.2 4.0 1.9
H -0.727 -2.690 0.951 6.7 -318.8 97.1
H -0.724 -0.626 -1.314 -2.3 4.1 23.4
H 0.757 -3.315 -0.933 1.5 0.3 -0.7
H 0.785 -2.279 -2.430 -0.7 -1.6 0.2
H -1.722 -2.502 -2.613 1.2 -2.1 0.6
H -1.730 -3.539 -1.117 -0.5 1.8 -1.1
H 2.057 0.102 -0.605 -0.7 0.7 0.3
H 2.249 2.453 -1.346 -0.3 -0.2 0.9

## C[C@@H](C=O)CN

Energy above the relaxed shape: 16.3 kJ/mol

15
positions, forces
C 1.432 0.825 0.693 71.3 -172.5 49.7
C 0.507 -0.021 -0.193 -81.9 91.8 -10.6
C 0.587 -1.450 0.194 76.6 -141.7 -17.2
O -0.337 -2.156 0.566 83.7 70.0 -24.1
C -0.939 0.497 -0.136 -16.2 33.4 44.1
N -1.785 -0.172 -1.143 -32.8 -33.9 56.3
H 2.476 0.404 0.698 -91.7 48.0 -4.3
H 1.451 1.827 0.369 13.5 109.4 -51.0
H 1.076 0.827 1.724 0.5 -9.0 0.7
H 0.839 0.073 -1.235 7.3 -22.4 11.4
H 1.653 -1.877 0.064 -115.6 22.0 33.6
H -1.282 0.415 0.939 8.8 -4.0 -98.3
H -0.908 1.571 -0.378 -8.2 -33.4 8.5
H -2.711 0.269 -1.236 76.4 -18.0 23.1
H -1.956 -1.136 -0.828 8.3 60.2 -22.1

## CO[C@@](O)(S)Cc1ccco1

Energy above the relaxed shape: 30.1 kJ/mol

21
positions, forces
C 2.180 -2.530 -0.935 159.4 -148.7 -93.5
O 1.867 -1.173 -1.020 -62.0 47.5 26.3
C 0.730 -0.817 -0.310 3.3 -72.2 31.4
O -0.309 -1.698 -0.677 -30.5 73.4 2.2
S 0.886 -1.069 1.510 64.7 50.6 35.4
C 0.482 0.633 -0.635 -50.7 10.8 -120.7
C -0.695 1.247 0.016 22.8 27.7 28.1
C -0.883 2.358 0.780 79.8 -62.4 -57.5
C -2.261 2.354 1.099 24.1 407.2 284.6
C -2.811 1.304 0.575 -166.5 -219.8 -132.2
O -1.880 0.592 -0.137 -24.6 -25.3 -2.9
H 1.450 -3.216 -1.410 21.6 67.8 15.3
H 3.167 -2.634 -1.478 -110.5 4.1 58.2
H 2.328 -2.863 0.093 -5.2 17.3 4.6
H -1.149 -1.253 -0.459 36.1 -24.7 -10.1
H 1.825 -0.092 1.726 -53.2 -53.7 -13.6
H 0.332 0.626 -1.736 15.8 20.4 43.7
H 1.373 1.205 -0.414 12.2 8.7 4.4
H -0.116 3.051 1.078 -8.8 3.4 1.1
H -2.726 3.142 1.758 33.2 -118.9 -98.5
H -3.839 0.963 0.553 39.3 -13.1 -6.2